Bonds broken and formed, calculated (gas phase, 298.15 K, bond dissociation enthalpies in kJ/mol, machine-learned potential, ±2 kJ/mol)

CSc1ccc(OO)cc1 + hydrogen sulfide, S → CSc1ccc(S)cc1 + hydrogen peroxide, OO
Broken: C-O in CSc1ccc(OO)cc1 348.3, S-H in hydrogen sulfide, S 380.5
Formed: C-S in CSc1ccc(S)cc1 365.8, O-H in hydrogen peroxide, OO 363.8
ΔH = 728.8 - 729.6 = -0.8 kJ/mol